# Conformers (computed, gas phase, atoms numbered as in the SMILES, hydrogens last, ±0.004 eV)

## O=C(CCCl)OC[SiH3]

conformer	shape	relative energy (eV)
1	O1-C2-C3-C4 0°; C2-C3-C4-Cl5 180°; O1-C2-O6-C7 0°; C2-O6-C7-Si8 -180°	0.000
2	O1-C2-C3-C4 40°; C2-C3-C4-Cl5 69°; O1-C2-O6-C7 0°; C2-O6-C7-Si8 -177°	0.005
3	O1-C2-C3-C4 48°; C2-C3-C4-Cl5 67°; O1-C2-O6-C7 -1°; C2-O6-C7-Si8 -81°	0.013
4	O1-C2-C3-C4 -8°; C2-C3-C4-Cl5 178°; O1-C2-O6-C7 -2°; C2-O6-C7-Si8 -90°	0.018
5	O1-C2-C3-C4 -36°; C2-C3-C4-Cl5 -69°; O1-C2-O6-C7 -1°; C2-O6-C7-Si8 -88°	0.018

## CC(=O)OC/C=C/[N+](=O)[O-]

conformer	shape	relative energy (eV)
1	C1-C2-O4-C5 180°; C2-O4-C5-C6 -178°; O4-C5-C6-C7 -1°; C6-C7-N8-O9 178°	0.000
2	C1-C2-O4-C5 -178°; C2-O4-C5-C6 83°; O4-C5-C6-C7 -114°; C6-C7-N8-O9 179°	0.036
3	C1-C2-O4-C5 179°; C2-O4-C5-C6 -79°; O4-C5-C6-C7 -119°; C6-C7-N8-O9 179°	0.042
4	C1-C2-O4-C5 180°; C2-O4-C5-C6 -176°; O4-C5-C6-C7 -128°; C6-C7-N8-O9 1°	0.049

## CSc1ccc(CC/N=N/c2cc(C(=O)O)ns2)c2c1SC2

conformer	shape	relative energy (eV)
1	C1-S2-C3-C4 -124°; C5-C6-C7-C8 80°; C6-C7-C8-N9 57°; C7-C8-N9-N10 -97°; N9-N10-C11-C12 -164°; hydrogen bond O16-H···N17 2.09 Å	0.000
2	C1-S2-C3-C4 -145°; C5-C6-C7-C8 83°; C6-C7-C8-N9 60°; C7-C8-N9-N10 -100°; N9-N10-C11-C12 12°; hydrogen bond O16-H···N17 2.08 Å	0.111
3	C1-S2-C3-C4 119°; C5-C6-C7-C8 81°; C6-C7-C8-N9 174°; C7-C8-N9-N10 105°; N9-N10-C11-C12 177°; hydrogen bond O16-H···N17 2.08 Å	0.125
4	C1-S2-C3-C4 123°; C5-C6-C7-C8 -85°; C6-C7-C8-N9 -58°; C7-C8-N9-N10 -116°; N9-N10-C11-C12 1°; hydrogen bond O16-H···N17 2.08 Å	0.202
5	C1-S2-C3-C4 123°; C5-C6-C7-C8 -96°; C6-C7-C8-N9 -175°; C7-C8-N9-N10 -116°; N9-N10-C11-C12 -1°; hydrogen bond O16-H···N17 2.08 Å	0.224

## CC(=O)NCC(C)=S

conformer	shape	relative energy (eV)
1	C1-C2-N4-C5 -179°; C2-N4-C5-C6 -97°; N4-C5-C6-C7 48°	0.000
2	C1-C2-N4-C5 180°; C2-N4-C5-C6 97°; N4-C5-C6-C7 -45°	0.001
3	C1-C2-N4-C5 -11°; C2-N4-C5-C6 -74°; N4-C5-C6-C7 -36°	0.135
4	C1-C2-N4-C5 7°; C2-N4-C5-C6 104°; N4-C5-C6-C7 -56°	0.168

## CC[C@H](CN)CC(=O)OC

conformer	shape	relative energy (eV)
1	C1-C2-C3-C4 -61°; C2-C3-C4-N5 -172°; C3-C4-N5-H19 83°; C2-C3-C6-C7 66°; C3-C6-C7-O8 75°	0.000
2	C1-C2-C3-C4 -179°; C2-C3-C4-N5 175°; C3-C4-N5-H19 -68°; C2-C3-C6-C7 -86°; C3-C6-C7-O8 -28°	0.005
3	C1-C2-C3-C4 65°; C2-C3-C4-N5 171°; C3-C4-N5-H19 -70°; C2-C3-C6-C7 -64°; C3-C6-C7-O8 -30°	0.024
4	C1-C2-C3-C4 -175°; C2-C3-C4-N5 -70°; C3-C4-N5-H19 54°; C2-C3-C6-C7 172°; C3-C6-C7-O8 -104°	0.029
5	C1-C2-C3-C4 59°; C2-C3-C4-N5 57°; C3-C4-N5-H19 54°; C2-C3-C6-C7 -65°; C3-C6-C7-O8 -29°	0.058

## O=C(CCO)OCCl

conformer	shape	relative energy (eV)
1	O1-C2-C3-C4 3°; C2-C3-C4-O5 -63°; C3-C4-O5-H13 69°; O1-C2-O6-C7 -3°; C2-O6-C7-Cl8 -84°; hydrogen bond O5-H···O1 2.23 Å	0.000
2	O1-C2-C3-C4 7°; C2-C3-C4-O5 -64°; C3-C4-O5-H13 67°; O1-C2-O6-C7 1°; C2-O6-C7-Cl8 -179°; hydrogen bond O5-H···O1 2.18 Å	0.074
3	O1-C2-C3-C4 -131°; C2-C3-C4-O5 -77°; C3-C4-O5-H13 60°; O1-C2-O6-C7 4°; C2-O6-C7-Cl8 85°	0.094
4	O1-C2-C3-C4 -12°; C2-C3-C4-O5 -179°; C3-C4-O5-H13 -74°; O1-C2-O6-C7 -4°; C2-O6-C7-Cl8 -85°	0.132